**Geometry (calculated, isolated molecules, Å, at the energy minimum)**

**C=Cc1ccc(-c2ccc(C)cc2)o1, C13H12O**

Rotational constants (GHz): 1.956, 0.341, 0.291

26
C=Cc1ccc(-c2ccc(C)cc2)o1
C 0.1352 0.5591 0.1575
H -0.6477 3.1664 4.1440
H -0.9374 -1.1782 0.8142
H 0.2858 3.4806 1.8779
H -2.2942 2.8758 3.5969
C 0.5669 -3.0451 -2.9857
H -1.7569 -0.1347 2.8861
C -0.8056 1.7534 2.5324
H 2.0884 -0.6872 -3.9343
C 0.8149 -1.7110 -2.4982
C 0.6265 -0.0495 -1.0682
H -1.4727 1.6659 4.5736
H 1.1035 2.4482 -0.1903
C 1.5392 -0.6744 -3.0094
C 0.4721 1.8776 0.4769
C 1.4176 0.4016 -2.0845
H -0.3205 -4.9432 -2.7888
C -0.1784 -3.9635 -2.3596
C -0.6745 -0.1558 1.0426
H 1.0373 -3.2764 -3.9323
O 0.2547 -1.3386 -1.3125
C 0.0085 2.4603 1.6460
C -1.1343 0.4378 2.2108
H -0.6546 -3.7486 -1.4142
H 1.8566 1.3800 -2.1632
C -1.3305 2.3996 3.7823

**C=Cc1ccc(C=O)o1, C7H6O2**

Rotational constants (GHz): 4.443, 1.015, 0.826

15
C=Cc1ccc(C=O)o1
C 1.8619 -0.0830 -0.9005
O -0.4868 0.1512 -0.4296
O -3.5981 0.2560 1.2343
C 0.7169 -0.3693 1.3774
H 2.6084 0.1971 -2.8470
C 0.7598 -0.1127 0.0325
C -0.6412 -0.2566 1.7687
H 0.7807 0.4123 -2.6434
C 1.7422 0.1909 -2.2039
H 2.8298 -0.3030 -0.4709
H -1.0721 -0.3883 2.7449
C -2.7440 0.3067 0.3755
C -1.3347 0.0605 0.6372
H -2.9856 0.5461 -0.6725
H 1.5629 -0.6080 1.9973

**C=Cc1ccc(Cc2ccccc2)o1, C13H12O**

Rotational constants (GHz): 2.370, 0.305, 0.298

26
C=Cc1ccc(Cc2ccccc2)o1
C 0.6072 -0.4837 -1.1190
C -0.9101 -0.1852 -2.7388
C 1.2483 1.1994 1.8958
H -1.7861 -0.0563 1.0920
H 1.0064 -1.0675 -3.2598
H -3.4612 0.7309 -3.1034
C -0.5126 0.0748 -0.5927
H -1.1724 1.5541 0.7685
O -1.4485 0.2643 -1.5656
H -3.5024 0.3932 -4.9234
C 2.3109 0.9662 2.7611
H 1.2139 2.1125 1.3154
C -0.8966 0.4973 0.7833
H -0.5097 -1.6426 2.4078
C 0.2233 0.2641 1.7606
C 2.3610 -0.2101 3.5020
C -1.7116 -0.1050 -3.9360
C 0.2808 -0.9100 2.5079
H 3.1859 -0.3935 4.1756
H 1.3737 -2.0629 3.9491
H 1.4981 -0.7404 -0.5743
C 0.3495 -0.6524 -2.5158
H -1.2257 -0.4673 -4.8325
C 1.3426 -1.1478 3.3745
H 3.0977 1.7012 2.8573
C -2.9626 0.3669 -3.9896

**C=Cc1ccc(OS(C)(=O)=O)o1, C7H8O4S**

Rotational constants (GHz): 1.799, 0.524, 0.449

20
C=Cc1ccc(OS(C)(=O)=O)o1
C -0.5552 -1.0862 -0.2428
C 0.8873 0.4329 2.6065
O -2.0358 0.4974 -1.9990
C -1.5047 -1.5204 0.6130
O -0.9637 -0.7727 -3.8429
S -0.9026 -0.1243 -2.5863
C 2.0206 1.0546 2.2627
H -2.3637 -2.1128 0.3596
H 2.6031 1.5854 2.9993
C -1.1112 -1.0049 1.8882
C 0.4520 0.9936 -2.5638
O -0.3733 -1.2837 -1.5705
H 1.3338 0.4701 -2.9186
H -1.6155 -1.1379 2.8289
H 2.3843 1.0371 1.2456
H 0.5408 0.4534 3.6312
O 0.3941 -0.3452 0.3743
C 0.0387 -0.2995 1.6992
H 0.1868 1.8062 -3.2350
H 0.5842 1.3568 -1.5494

**C=Cc1ccc(P(C)(C)=O)o1, C8H11O2P**

Rotational constants (GHz): 1.871, 0.605, 0.521

22
C=Cc1ccc(P(C)(C)=O)o1
H 0.8132 -2.8459 -0.6590
O -2.0652 -2.5698 0.1989
H -2.8810 -0.4375 2.2420
H 2.8662 3.5462 -0.2719
C 1.8623 0.2647 -0.4857
H -1.4478 0.5828 1.9615
H 3.6861 1.3229 -0.8423
H 3.1218 -1.4017 -1.0925
C 2.2136 2.6889 -0.2171
H -2.5172 -0.3906 -1.7928
C 0.0288 -0.8959 -0.1429
C 0.9729 -1.7885 -0.5443
C -1.8327 -0.4362 1.9463
C -2.5985 -0.0323 -0.7686
H 1.1922 2.8474 0.0968
H -2.1985 0.9789 -0.7031
C 2.1636 -1.0363 -0.7674
P -1.6868 -1.1501 0.3034
O 0.5588 0.3675 -0.1019
H -3.6468 -0.0329 -0.4732
C 2.6606 1.4678 -0.5297
H -1.2656 -1.0493 2.6437

**C=Cc1ccc(S)o1, C6H6OS**

Rotational constants (GHz): 3.917, 1.098, 0.862

14
C=Cc1ccc(S)o1
C -0.3319 -0.3555 -0.2838
H -0.7602 -1.9854 -1.5999
H -1.8629 2.3564 0.7548
C 0.0125 -1.5866 -0.9560
H 1.3754 -3.1378 -1.3609
S 0.9464 2.2746 2.2011
C 1.1828 -2.2206 -0.8261
O 0.5914 0.2059 0.5459
C -1.4581 0.4139 -0.3176
C 0.0433 1.3600 1.0309
H -2.3449 0.2061 -0.8900
H 1.9608 -1.8311 -0.1860
C -1.2119 1.5295 0.5353
H 1.8572 2.7706 1.3523